Calculated proton affinities of CS(=O)c1ccc(Cc2ccccc2)cc1 (isolated molecules, 298.15 K, machine-learned potential, ±3 kJ/mol):

ion formed: atom | proton affinity (kJ/mol)
CS(=[OH+])c1ccc(Cc2ccccc2)cc1: O | 915